Electron affinities of radicals, calculated (gas phase, 298.15 K, ±2 kJ/mol)

radical,anion,electron affinity (kJ/mol)
[CH2]C(=O)CC(C)CF,[CH2-]C(=O)CC(C)CF,198
CC(=O)[CH]C(C)CF,CC(=O)[CH-]C(C)CF,194
[C]#CCCC(=NCC(=C)C)OC,[C-]#CCCC(=NCC(=C)C)OC,309
C[N]C(=NO)c1nnc[nH]1,C[N-]C(=NO)c1nnc[nH]1,202
CNC(=NO)C1=NN=C[N]1,CNC(=NO)c1nnc[n-]1,328